## Reaction thermochemistry, computed (gas phase, 298.15 K, ±3 kJ/mol)

reaction: type; heat of reaction (kJ/mol); ΔG (kJ/mol)
- NC(=O)C1CC(Cl)OC1=O + methane, C ⇌ CC1CC(Cl)OC1=O + formamide, NC=O: exchange of groups with methane; 37; 26
- OB(O)CCc1ccc(Cl)cc1 + methane, C ⇌ CB(O)O + CCc1ccc(Cl)cc1: exchange of groups with methane; 5; -10
- CC(C)OC(=O)CS(C)=O + methane, C ⇌ ethane, CC + CCOC(=O)CS(C)=O: exchange of groups with methane; 28; 24